Geometry, computed (isolated molecules, Å, at the energy minimum):

39
C15H18BN3O2
H 1.374 0.055 -3.348
O 0.904 2.370 -1.194
C 0.311 -0.100 -3.211
C -0.132 -1.030 -2.268
H -3.476 -0.654 -2.745
C 1.059 1.187 1.142
B 1.424 2.295 0.056
H 1.995 0.889 1.637
H 2.647 3.238 1.249
N -0.889 -1.325 3.878
H -0.830 2.009 1.792
C 1.432 -0.849 -0.301
C -0.363 -0.512 2.973
C 0.021 0.868 3.408
H -0.718 1.211 4.132
C 0.417 -0.081 0.564
C -0.195 -0.949 1.643
H 1.674 -2.134 -1.995
H -0.233 1.351 -4.694
H 2.070 -0.108 -0.790
N -1.143 -2.978 2.185
C -1.507 -1.219 -2.113
H -1.857 -1.936 -1.381
C 0.156 1.807 2.221
O 2.283 3.311 0.368
N -0.609 -2.160 1.279
H -2.668 1.005 -4.396
H 0.975 0.803 3.939
C -0.595 0.632 -3.973
H 0.355 -2.613 -0.929
C -2.415 -0.494 -2.877
H 2.082 -1.436 0.352
H -1.666 -3.224 4.144
C -1.241 -2.533 3.430
H 0.550 2.767 2.557
H 0.344 1.637 -1.459
H -0.420 0.224 -0.078
C -1.963 0.437 -3.806
C 0.846 -1.761 -1.389
SMILES: OB(O)[C@H]1CCc2ncnnc2[C@@H]1CCc1ccccc1

44
C15H21BN4O3
H 3.739 -1.002 -1.391
C -1.192 2.098 2.054
H 1.547 -6.321 -3.390
N -0.388 2.057 -0.022
H 4.105 -1.726 0.209
O -3.261 6.666 0.452
H -1.120 4.711 -0.041
C -1.929 2.612 3.241
N -0.501 0.972 1.973
O -3.717 6.565 2.737
H -2.811 6.238 -0.275
O 3.933 -3.059 -1.316
H -1.301 5.066 2.362
C 3.557 -1.853 -0.721
C 1.519 -5.303 -3.005
H 0.362 -6.164 -1.383
B -3.095 6.029 1.651
H -3.736 3.255 2.258
H -3.305 4.225 3.654
C 0.728 -0.010 0.210
C 0.924 -4.174 -0.797
H 0.074 -3.844 -0.200
H 0.893 -2.480 -2.129
C 0.493 -5.192 -1.860
H -0.480 -4.913 -2.267
C -1.121 2.769 0.818
H -1.218 3.024 3.961
C 1.392 -0.968 -0.107
C -2.894 3.712 2.787
H -2.459 1.802 3.741
C 1.591 -2.981 -1.453
C 2.909 -4.869 -2.547
H -2.674 3.883 -0.093
H -4.205 7.360 2.513
N 2.122 -2.021 -0.474
C -1.793 4.068 0.531
H 3.209 -5.423 -1.656
H 2.966 -2.788 -3.117
H 1.643 -4.619 -0.108
H 1.215 -4.668 -3.840
H 3.658 -5.058 -3.315
C 2.872 -3.393 -2.208
N -0.033 0.986 0.710
C -2.216 4.732 1.853
SMILES: OB(O)[C@H]1CCc2nn(C#CN3CO[C@H]4CCCC[C@H]43)nc2C1